A distorted molecule: calculated positions (bohr), displacements from the relaxed shape (bohr), forces (hartree/bohr, ±0.00018) and work on the way back, half of force times distance (hartree); atoms in the order of the SMILES, hydrogens last

Cc1ccc(C(=O)CCC(=O)C=O)cc1:

atom	x (bohr)	y (bohr)	z (bohr)	dx (bohr)	dy (bohr)	dz (bohr)	Fx (hartree/bohr)	Fy (hartree/bohr)	Fz (hartree/bohr)	work (hartree)
C1	-2.828	-4.522	-7.393	0.000	0.000	0.000	0.0047	-0.0193	-0.0347	0.0000
C2	-1.731	-3.099	-5.363	0.164	-0.079	-0.189	-0.0892	0.0428	0.1009	0.0185
C3	-3.550	-2.225	-3.286	0.000	0.000	0.000	0.0391	-0.0114	-0.0312	0.0000
C4	-2.680	-0.873	-1.211	0.000	0.000	0.000	-0.0105	-0.0098	-0.0139	0.0000
C5	-0.119	-0.292	-0.984	0.000	0.000	0.000	0.0135	-0.0002	-0.0042	0.0000
C6	0.898	1.143	1.205	0.000	0.000	0.000	0.0016	0.0001	-0.0010	0.0000
O7	3.155	1.556	1.409	0.000	0.000	0.000	-0.0002	0.0001	0.0004	0.0000
C8	-0.905	2.082	3.219	0.000	0.000	0.000	-0.0002	0.0000	0.0003	0.0000
C9	0.486	3.742	5.104	0.000	0.000	0.000	0.0005	0.0003	0.0001	0.0000
C10	2.576	2.274	6.357	0.000	0.000	0.000	-0.0001	0.0005	-0.0004	0.0000
O11	2.306	0.170	7.217	0.000	0.000	0.000	-0.0001	-0.0006	0.0003	0.0000
C12	5.148	3.528	6.647	0.000	0.000	0.000	-0.0006	-0.0004	-0.0001	0.0000
O13	5.498	5.743	6.260	0.000	0.000	0.000	0.0002	0.0006	0.0000	0.0000
C14	1.550	-1.085	-2.867	0.000	0.000	0.000	-0.0063	0.0075	0.0149	0.0000
C15	0.669	-2.426	-4.933	0.000	0.000	0.000	0.0406	-0.0065	-0.0245	0.0000
H16	-1.816	-4.011	-9.110	0.000	0.000	0.000	-0.0026	-0.0050	-0.0066	0.0000
H17	-2.537	-6.536	-7.075	0.000	0.000	0.000	-0.0009	-0.0018	-0.0023	0.0000
H18	-4.837	-4.217	-7.703	0.000	0.000	0.000	0.0018	0.0031	0.0040	0.0000
H19	-5.541	-2.664	-3.443	0.000	0.000	0.000	0.0006	-0.0009	-0.0020	0.0000
H20	-4.008	-0.282	0.224	0.000	0.000	0.000	-0.0007	-0.0002	-0.0001	0.0000
H21	-2.459	3.111	2.343	0.000	0.000	0.000	-0.0001	-0.0001	-0.0001	0.0000
H22	-1.720	0.441	4.170	0.000	0.000	0.000	-0.0001	-0.0001	-0.0001	0.0000
H23	1.280	5.409	4.201	0.000	0.000	0.000	-0.0001	-0.0001	0.0000	0.0000
H24	-0.810	4.370	6.581	0.000	0.000	0.000	-0.0001	0.0000	0.0000	0.0000
H25	6.636	2.234	7.309	0.000	0.000	0.000	0.0005	-0.0002	0.0001	0.0000
H26	3.530	-0.624	-2.677	0.000	0.000	0.000	-0.0005	-0.0005	-0.0005	0.0000
H27	1.974	-3.022	-6.388	0.000	0.000	0.000	0.0091	0.0022	0.0008	0.0000

Sum of the work: 0.0185 hartree. Energy above the relaxed shape: 0.0198 hartree